Enthalpies of isomers, calculated (isolated molecules, 298.15 K):

C14H24N6O2S2 (±1.4 kJ/mol)

| isomer | relative enthalpy (kJ/mol) |
| --- | --- |
| CS[C@@H]1CC[C@@H](C(=O)[C@@H](NN)[C@H](Cc2nccs2)NNC=O)N1C | 0 |
| CS[C@@H]1CC[C@H](C(=O)[C@@H](NN)[C@@H](Cc2nccs2)NNC=O)N1C | 0 |
| CS[C@@H]1CC[C@@H](C(=O)[C@H](NN)[C@H](Cc2nccs2)NNC=O)N1C | 3 |
| CS[C@@H]1CC[C@@H](C(=O)[C@@H](NN)[C@@H](Cc2nccs2)NNC=O)N1C | 6 |

C11H12N2O2S (±1.1 kJ/mol)

| isomer | relative enthalpy (kJ/mol) |
| --- | --- |
| COc1cc(N(C)CC=O)c(/C=C/C#N)s1 | 0 |
| COc1cc(N(C)CC=O)c(/C=C\C#N)s1 | 2 |

C9H10O2 (±2 kJ/mol)

| isomer | relative enthalpy (kJ/mol) |
| --- | --- |
| C#CC(=O)/C(=C/C=C)CCO | 0 |
| C#CCC(=O)C[C@@H](O)CC#C | 52 |

C11H13ClF3N3S (±1.2 kJ/mol)

| isomer | relative enthalpy (kJ/mol) |
| --- | --- |
| FC(F)(F)[C@@H]1C[C@@H]2[C@@H](Cl)CC[C@]2(Nc2ncsn2)C1 | 0 |
| FC(F)(F)[C@@H]1C[C@@H]2[C@H](Cl)CC[C@]2(Nc2ncsn2)C1 | 0 |
| FC(F)(F)[C@@H]1C[C@H]2[C@@H](Cl)CC[C@]2(Nc2ncsn2)C1 | 36 |
| FC(F)(F)[C@@H]1C[C@@H]2[C@H](Cl)CC[C@@]2(Nc2ncsn2)C1 | 43 |

C4H5NOS (±0.7 kJ/mol)

| isomer | relative enthalpy (kJ/mol) |
| --- | --- |
| C#CC/C(S)=N/O | 0 |
| C#CC/C(S)=N\O | 14 |

C6H6F4 (±1.9 kJ/mol)

| isomer | relative enthalpy (kJ/mol) |
| --- | --- |
| FC/C=C/C=C/C(F)(F)F | 0 |
| FC(F)/C=C/C=C/C(F)F | 24 |
| C#CCC[C@@H](F)C(F)(F)F | 60 |